# Bonds broken and formed, calculated (gas phase, 298.15 K, bond dissociation enthalpies in kcal/mol, ±0.5 kcal/mol)

O=C1OC(Cl)CC1O + S (hydrogen sulfide) -> O=C1OC(S)CC1O + Cl (hydrogen chloride); broken C-Cl in O=C1OC(Cl)CC1O 83.2, S-H in S (hydrogen sulfide) 90.9; formed C-S in O=C1OC(S)CC1O 73.2, Cl-H in Cl (hydrogen chloride) 103.0; ΔH 174.1 - 176.2 = -2.1 kcal/mol

O=C1OC(F)CC1C(F)(F)F + CCl (chloromethane) -> C (methane) + O=C1OC(F)CC1(Cl)C(F)(F)F; broken H-C in O=C1OC(F)CC1C(F)(F)F 98.2, C-Cl in CCl (chloromethane) 83.6; formed H-C in C (methane) 104.7, C-Cl in O=C1OC(F)CC1(Cl)C(F)(F)F 74.3; ΔH 181.8 - 179.0 = 2.8 kcal/mol

O=C1OC(F)CC1F + F (hydrogen fluoride) -> FF (fluorine) + O=C1CCC(F)O1; broken F-C in O=C1OC(F)CC1F 102.9, F-H in F (hydrogen fluoride) 136.3; formed F-F in FF (fluorine) 38.3, C-H in O=C1CCC(F)O1 95.9; ΔH 239.2 - 134.2 = 105.0 kcal/mol